**Acidities (calculated, isolated molecules, 298.15 K, ±0.019 eV)**

CC(Br)C(N)=O:

ion formed: atom; deprotonation enthalpy (eV)
CC(Br)C([NH-])=O: N; 15.306
C[C-](Br)C(N)=O: C; 15.861

CC(Br)CCCO:

CC(Br)CCC[O-]: O; 15.902

CC(Br)CCO:

CC(Br)CC[O-]: O; 15.948

CC(Br)S(C)(=O)=O:

[CH2-]S(=O)(=O)C(C)Br: C; 15.555
C[C-](Br)S(C)(=O)=O: C; 15.569